Calculated binding of pairs of molecules (isolated molecules, best geometry found, against the relaxed molecules far apart, machine-learned potential, ±0.1 kcal/mol)

| pair | binding energy (kcal/mol) | closest contact |
| --- | --- | --- |
| C=O (formaldehyde) with OO (hydrogen peroxide) | 7.1 | O···H 1.88 Å |
| CSCO[SiH2]N with c1ccoc1 (furan) | 0.5 | H···C 2.49 Å |
| [SiH3]c1cc[nH]n1 with CC(N)=O (acetamide) | 11.1 | H···O 1.82 Å |
| O=CCC(=O)S with CC(=O)O (acetic acid) | 9.4 | O···H 1.83 Å |